## Calculated bond dissociation enthalpies (gas phase, 298.15 K, from a machine-learned potential, ±0.4 kcal/mol)

### NC(=O)C1=CC(F)C1

bond: radicals formed | bond dissociation enthalpy (kcal/mol)
- C-H: NC(=O)C1=C[C](F)C1 + [H] (hydrogen atom) | 88.6
- C-H: NC(=O)C1=CC(F)[CH]1 + [H] (hydrogen atom) | 93.1
- C-N: [NH2] (amino radical) + O=[C]C1=CC(F)C1 | 98.8
- C-C: N[C]=O + FC1C=[C]C1 | 100.1
- C-F: NC(=O)C1=C[CH]C1 + [F] (fluorine atom) | 101.7
- N-H: [NH]C(=O)C1=CC(F)C1 + [H] (hydrogen atom) | 111.7
- C-H: NC(=O)C1=[C]C(F)C1 + [H] (hydrogen atom) | 112.3

### NC1=CC([N+](=O)[O-])C1

- C-N: NC1=C[CH]C1 + O=[N+][O-] | 56.5
- C-H: NC1=C[C]([N+](=O)[O-])C1 + [H] (hydrogen atom) | 87.6
- N-H: [NH]C1=CC([N+](=O)[O-])C1 + [H] (hydrogen atom) | 91.1
- C-H: NC1=CC([N+](=O)[O-])[CH]1 + [H] (hydrogen atom) | 92.2
- C-N: [NH2] (amino radical) + O=[N+]([O-])C1C=[C]C1 | 110.7
- C-H: NC1=[C]C([N+](=O)[O-])C1 + [H] (hydrogen atom) | 115.8

### NC1C=CC1

- C-N: [NH2] (amino radical) + [CH]1C=CC1 | 78.2
- C-H: N[C]1C=CC1 + [H] (hydrogen atom) | 84.6
- C-H: NC1[CH]C=C1 + [H] (hydrogen atom) | 90.8
- N-H: [NH]C1C=CC1 + [H] (hydrogen atom) | 100.2
- C-H: NC1[C]=CC1 + [H] (hydrogen atom) | 111.1
- C-H: NC1C=[C]C1 + [H] (hydrogen atom) | 111.4

### NCC1C=C(CCl)C1

- C-Cl: [CH2]C1=CC(CN)C1 + [Cl] (chlorine atom) | 68.9
- C-C: [CH2]N + ClCC1=C[CH]C1 | 73.4
- C-H: NCC1C=C([CH]Cl)C1 + [H] (hydrogen atom) | 83.9
- C-N: [NH2] (amino radical) + [CH2]C1C=C(CCl)C1 | 85.1
- C-H: NC[C]1C=C(CCl)C1 + [H] (hydrogen atom) | 89.1
- C-H: N[CH]C1C=C(CCl)C1 + [H] (hydrogen atom) | 91.1
- C-H: NCC1[CH]C(CCl)=C1 + [H] (hydrogen atom) | 92.4
- N-H: [NH]CC1C=C(CCl)C1 + [H] (hydrogen atom) | 99.5
- C-C: NCC1C=[C]C1 + [CH2]Cl | 101.5
- C-H: NCC1[C]=C(CCl)C1 + [H] (hydrogen atom) | 111.4

### NCC1C=C(O)C1

- C-C: [CH2]N + OC1=C[CH]C1 | 76.6
- O-H: NCC1C=C([O])C1 + [H] (hydrogen atom) | 79.4
- C-N: [NH2] (amino radical) + [CH2]C1C=C(O)C1 | 85.3
- C-H: N[CH]C1C=C(O)C1 + [H] (hydrogen atom) | 91.7
- C-H: NCC1[CH]C(O)=C1 + [H] (hydrogen atom) | 92.0
- C-H: NC[C]1C=C(O)C1 + [H] (hydrogen atom) | 93.5
- N-H: [NH]CC1C=C(O)C1 + [H] (hydrogen atom) | 99.7
- C-O: NCC1C=[C]C1 + [OH] (hydroxyl radical) | 113.5
- C-H: NCC1[C]=C(O)C1 + [H] (hydrogen atom) | 113.7

### NCC1C=CC1

- C-C: [CH2]N + [CH]1C=CC1 | 73.6
- C-N: [NH2] (amino radical) + [CH2]C1C=CC1 | 85.1
- C-H: NC[C]1C=CC1 + [H] (hydrogen atom) | 89.7
- C-H: N[CH]C1C=CC1 + [H] (hydrogen atom) | 90.7
- C-H: NCC1[CH]C=C1 + [H] (hydrogen atom) | 90.8
- N-H: [NH]CC1C=CC1 + [H] (hydrogen atom) | 99.8
- C-H: NCC1[C]=CC1 + [H] (hydrogen atom) | 111.0
- C-H: NCC1C=[C]C1 + [H] (hydrogen atom) | 111.1

### O=CC1=CC(S)C1

- C-S: O=CC1=C[CH]C1 + [SH] (sulfanyl radical) | 61.5
- C-H: O=CC1=C[C](S)C1 + [H] (hydrogen atom) | 80.9
- S-H: O=CC1=CC([S])C1 + [H] (hydrogen atom) | 87.5
- C-H: O=[C]C1=CC(S)C1 + [H] (hydrogen atom) | 90.3
- C-H: O=CC1=CC(S)[CH]1 + [H] (hydrogen atom) | 93.3
- C-C: [CH]=O (formyl radical) + SC1C=[C]C1 | 98.3
- C-H: O=CC1=[C]C(S)C1 + [H] (hydrogen atom) | 112.8

### O=CC1C=C(CCl)C1

- C-Cl: [CH2]C1=CC(C=O)C1 + [Cl] (chlorine atom) | 68.9
- C-C: [CH]=O (formyl radical) + ClCC1=C[CH]C1 | 74.2
- C-H: O=C[C]1C=C(CCl)C1 + [H] (hydrogen atom) | 83.5
- C-H: O=CC1C=C([CH]Cl)C1 + [H] (hydrogen atom) | 84.0
- C-H: O=[C]C1C=C(CCl)C1 + [H] (hydrogen atom) | 89.8
- C-H: O=CC1[CH]C(CCl)=C1 + [H] (hydrogen atom) | 92.4
- C-C: O=CC1C=[C]C1 + [CH2]Cl | 101.9
- C-H: O=CC1[C]=C(CCl)C1 + [H] (hydrogen atom) | 112.7